Computed enthalpies of isomers (gas phase, 298.15 K)

C6H10ClOP (±0.19 kcal/mol):

| isomer | ΔH relative to the lowest isomer listed (kcal/mol) |
| --- | --- |
| CP(C)/C=C/C(=O)CCl | 0.0 |
| CP(C)/C=C\C(=O)CCl | 0.9 |

C4H11BO5S (±0.2 kcal/mol):

| isomer | ΔH relative to the lowest isomer listed (kcal/mol) |
| --- | --- |
| CO[C@](O)(C[S@](C)=O)B(O)O | 0.0 |
| CO[C@](O)(C[S@@](C)=O)B(O)O | 4.5 |

C9H14NOP (±0.5 kcal/mol):

| isomer | ΔH relative to the lowest isomer listed (kcal/mol) |
| --- | --- |
| CP(C)(=O)Cc1ccc(N)cc1 | 0.0 |
| CP(C)(=O)c1cccc(CN)c1 | 7.4 |
| CP(C)[C@H]1CC[C@@H](CC#N)C1=O | 40.9 |
| CP(C)c1cccnc1CCO | 42.6 |
| CP(C)c1ncccc1CCO | 45.8 |

C8H12O4S (±0.2 kcal/mol):

| isomer | ΔH relative to the lowest isomer listed (kcal/mol) |
| --- | --- |
| CC(=O)CCC(=O)/C=C/S(C)(=O)=O | 0.0 |
| CC(=O)CCC(=O)/C=C\S(C)(=O)=O | 1.7 |